**Proton affinities of COC1CC(C(C)C)C(=O)O1 (computed, gas phase, 298.15 K, machine-learned potential, ±0.02 eV)**

ion formed: atom | proton affinity (eV)
COC1CC(C(C)C)C(=[OH+])O1: O | 8.949
C[OH+]C1CC(C(C)C)C(=O)O1: O | 8.133